Conformers, calculated (isolated molecules, atoms numbered as in the SMILES, hydrogens last, machine-learned potential, ±0.1 kcal/mol)

CC(=O)c1ccc(C(C)C)[nH]1:

conformer: shape, ΔE (kcal/mol)
- 1: C1-C2-C4-C5 -2°; C6-C7-C8-C9 115°, 0.00
- 2: C1-C2-C4-C5 0°; C6-C7-C8-C9 -118°, 0.11
- 3: C1-C2-C4-C5 180°; C6-C7-C8-C9 -117°, 4.70
- 4: C1-C2-C4-C5 -180°; C6-C7-C8-C9 -62°, 5.05

CC(=O)c1ccc(P(C)C)[nH]1:

- 1: C1-C2-C4-C5 0°; C6-C7-P8-C9 -50°, 0.00
- 2: C1-C2-C4-C5 0°; C6-C7-P8-C9 -130°, 0.20
- 3: C1-C2-C4-C5 -180°; C6-C7-P8-C9 -51°, 3.71
- 4: C1-C2-C4-C5 -180°; C6-C7-P8-C9 -129°, 4.63

CC(=O)c1ccc([Si](C)(C)C)[nH]1:

- 1: C1-C2-C4-C5 0°; C6-C7-Si8-C9 -157°, 0.00
- 2: C1-C2-C4-C5 -180°; C6-C7-Si8-C9 -180°, 4.22
- 3: C1-C2-C4-C5 180°; C6-C7-Si8-C9 -1°, 4.30

CC(C)(C)c1ccc(-c2ccc(N)cc2)[nH]1:

- 1: C1-C2-C5-C6 -120°; C7-C8-C9-C10 -25°; C11-C12-N13-H30 157°, 0.00
- 2: C1-C2-C5-C6 -4°; C7-C8-C9-C10 149°; C11-C12-N13-H30 -156°, 0.04

CC(C)(C)c1ccc(-c2ccc([N+](=O)[O-])cc2)[nH]1:

- 1: C1-C2-C5-C6 -114°; C7-C8-C9-C10 21°; C11-C12-N13-O14 0°, 0.00
- 2: C1-C2-C5-C6 157°; C7-C8-C9-C10 -13°; C11-C12-N13-O14 2°, 0.53

CC(C)(C)c1ccc(O)[nH]1:

- 1: C1-C2-C5-C6 0°; C7-C8-O9-H22 -2°, 0.00
- 2: C1-C2-C5-C6 180°; C7-C8-O9-H22 0°, 1.27
- 3: C1-C2-C5-C6 -180°; C7-C8-O9-H22 178°, 4.70